## Reaction energies (computed, gas phase, 298.15 K, machine-learned potential, ±0.7 kcal/mol)

| reaction | heat of reaction (kcal/mol) | Gibbs energy of reaction (kcal/mol) |
| --- | --- | --- |
| CSc1cccc(-c2ccccc2)n1 + ClCl (chlorine) -> CSc1cc(Cl)cc(-c2ccccc2)n1 + Cl (hydrogen chloride) | -29.4 | -28.9 |
| CC(=O)Nc1cccnn1 + O (water) -> CC(=O)O (acetic acid) + Nc1cccnn1 | 1.8 | 0.6 |